**Effects of one substituent, calculated (isolated molecules)**

Length of the C:C bond

substituent	molecule	length of the C:C bond (Å)
dimethylamino	CN(C)c1nc(Br)co1	1.345
acetamido	CC(=O)Nc1nc(Br)co1	1.345
amino	Nc1nc(Br)co1	1.345
hydroxy	Oc1nc(Br)co1	1.346
methylthio	CSc1nc(Br)co1	1.347
fluoro	Fc1nc(Br)co1	1.347
ethyl	CCc1nc(Br)co1	1.348
tert-butyl	CC(C)(C)c1nc(Br)co1	1.348
cyclopropyl	Brc1coc(C2CC2)n1	1.348
benzyl	Brc1coc(Cc2ccccc2)n1	1.348
bromo	Brc1coc(Br)n1	1.349
phenyl	Brc1coc(-c2ccccc2)n1	1.350
vinyl	C=Cc1nc(Br)co1	1.351
trifluoromethyl	FC(F)(F)c1nc(Br)co1	1.352
carbamoyl	NC(=O)c1nc(Br)co1	1.354
cyano	N#Cc1nc(Br)co1	1.354
methoxycarbonyl	COC(=O)c1nc(Br)co1	1.355
carboxy	O=C(O)c1nc(Br)co1	1.355
acetyl	CC(=O)c1nc(Br)co1	1.355
formyl	O=Cc1nc(Br)co1	1.356

Length of the C=O bond

substituent	molecule	length of the C=O bond (Å)
H	CC(=O)NCC(F)(F)F	1.214
ethynyl	C#CCC(=O)NCC(F)(F)F	1.214
fluoro	O=C(CF)NCC(F)(F)F	1.214
methyl	CCC(=O)NCC(F)(F)F	1.215
methylsulfonyl	CS(=O)(=O)CC(=O)NCC(F)(F)F	1.215
vinyl	C=CCC(=O)NCC(F)(F)F	1.215
phenyl	O=C(Cc1ccccc1)NCC(F)(F)F	1.215
methylthio	CSCC(=O)NCC(F)(F)F	1.215
methoxy	COCC(=O)NCC(F)(F)F	1.216
dimethylamino	CN(C)CC(=O)NCC(F)(F)F	1.216
ethyl	CCCC(=O)NCC(F)(F)F	1.216
isopropyl	CC(C)CC(=O)NCC(F)(F)F	1.216
formyl	O=CCC(=O)NCC(F)(F)F	1.216
acetamido	CC(=O)NCC(=O)NCC(F)(F)F	1.216
amino	NCC(=O)NCC(F)(F)F	1.216
acetyl	CC(=O)CC(=O)NCC(F)(F)F	1.217
benzyl	O=C(CCc1ccccc1)NCC(F)(F)F	1.217
dimethoxyphosphoryloxy	COP(=O)(OC)OCC(=O)NCC(F)(F)F	1.217
aminomethyl	NCCC(=O)NCC(F)(F)F	1.218
phosphono	O=C(CP(=O)(O)O)NCC(F)(F)F	1.225

Length of the N:O bond

substituent	molecule	length of the N:O bond (Å)
nitro	Cc1cc([N+](=O)[O-])no1	1.379
formyl	Cc1cc(C=O)no1	1.380
trifluoromethyl	Cc1cc(C(F)(F)F)no1	1.383
methoxycarbonyl	COC(=O)c1cc(C)on1	1.384
ethynyl	C#Cc1cc(C)on1	1.387
methylsulfonyl	Cc1cc(S(C)(=O)=O)no1	1.389
acetoxy	CC(=O)Oc1cc(C)on1	1.390
hydroxymethyl	Cc1cc(CO)no1	1.391
chloro	Cc1cc(Cl)no1	1.394
fluoro	Cc1cc(F)no1	1.395
H	Cc1ccno1	1.395
aminomethyl	Cc1cc(CN)no1	1.396
bromo	Cc1cc(Br)no1	1.397
cyclopropyl	Cc1cc(C2CC2)no1	1.397
benzyl	Cc1cc(Cc2ccccc2)no1	1.398
ethyl	CCc1cc(C)on1	1.399
isopropyl	Cc1cc(C(C)C)no1	1.399
hydroxy	Cc1cc(O)no1	1.401
methylthio	CSc1cc(C)on1	1.404
dimethylamino	Cc1cc(N(C)C)no1	1.405